Calculated positions (Å) and forces (eV/Å, ±0.009), one bond to hydrogen stretched or pressed. Atoms in the order of the SMILES, hydrogens last

molecule               bond    relaxed length (Å)  length (Å)  force on H, away from its neighbour (eV/Å)  energy above the relaxed shape (eV)
C[Si](C)(C)[C@H]1CCO1  C1–H9   1.091               1.417       -4.459                                      0.985
CC(=O)CN=C=N           N7–H13  1.010               1.111       -3.283                                      0.184

## C[Si](C)(C)[C@H]1CCO1

22
positions, forces
C 1.472 -0.411 -1.916 3.610 -0.419 0.144
Si 0.746 -0.406 -0.200 0.301 -0.039 0.164
C 1.517 0.952 0.823 0.000 -0.002 -0.007
C 0.974 -2.064 0.632 -0.052 0.012 0.038
C -1.099 -0.056 -0.349 -0.028 0.018 -0.082
C -1.915 0.341 0.902 0.019 -0.001 -0.008
C -2.289 1.585 0.091 -0.024 -0.012 0.004
O -1.332 1.267 -0.939 0.000 -0.003 -0.017
H 2.881 -0.562 -1.882 -4.432 0.475 -0.131
H 1.244 0.525 -2.426 0.297 0.024 -0.038
H 1.062 -1.226 -2.514 0.295 -0.058 -0.035
H 1.127 0.969 1.842 -0.006 -0.002 -0.002
H 1.321 1.923 0.369 -0.005 0.007 0.004
H 2.598 0.820 0.887 -0.020 -0.008 -0.011
H 2.032 -2.302 0.746 0.011 0.009 -0.009
H 0.525 -2.069 1.628 0.012 -0.002 -0.038
H 0.514 -2.867 0.054 -0.001 -0.006 -0.005
H -1.622 -0.816 -0.943 0.001 0.007 0.014
H -1.308 0.559 1.778 0.011 0.008 0.006
H -2.729 -0.322 1.180 -0.006 -0.010 -0.004
H -3.308 1.570 -0.305 0.010 -0.001 0.005
H -2.089 2.554 0.544 0.008 0.002 0.004

## CC(=O)CN=C=N

13
positions, forces
C -0.626 1.430 -1.437 -0.008 -0.003 -0.021
C -0.338 0.579 -0.230 -0.010 0.020 0.047
O -0.546 0.950 0.900 0.007 -0.015 -0.033
C 0.240 -0.797 -0.525 0.015 -0.002 -0.005
N 0.262 -1.680 0.608 -0.008 -0.026 -0.042
C 0.619 -1.362 1.731 -0.156 0.082 0.062
N 1.098 -1.246 2.852 -1.641 1.220 2.413
H -1.522 1.049 -1.929 0.008 0.006 0.001
H 0.190 1.373 -2.157 -0.008 0.005 0.007
H -0.794 2.458 -1.135 0.007 -0.006 0.003
H -0.340 -1.258 -1.325 0.001 0.000 0.002
H 1.249 -0.645 -0.922 -0.005 -0.003 0.002
H 0.447 -0.809 3.639 1.799 -1.278 -2.436